Isomers of C9H20FN2O2P, calculated (gas phase, 298.15 K, from a machine-learned potential, ±0.011 eV):

isomer,enthalpy above the lowest of these (eV)
CP(C)[C@@H]1CCN([C@@H](N)CCO)[C@@H](F)O1,0.108
CP(C)[C@@H]1CCN([C@@H](N)CCO)[C@H](F)O1,0.214
CP(C)[C@@H]1CCN([C@H](N)CCO)[C@H](F)O1,0.054
CP(C)[C@@H]1CCN([C@H](N)CCO)[C@@H](F)O1,0.000